Conformers of C=CC(=O)[C@@H]1CCN(P(C)C)C[C@H]1C (calculated, gas phase, atoms numbered as in the SMILES, hydrogens last, machine-learned potential, ±0.1 kcal/mol):

conformer	shape	ΔE (kcal/mol)
1	C1-C2-C3-O4 179°; C2-C3-C5-C6 -83°; C7-N8-P9-C10 102°; C3 on C5 equatorial; P9 on N8 equatorial; C14 on C13 equatorial	0.00
2	C1-C2-C3-O4 -3°; C2-C3-C5-C6 66°; C7-N8-P9-C10 -62°; C3 on C5 equatorial; P9 on N8 equatorial; C14 on C13 equatorial	0.68
3	C1-C2-C3-O4 5°; C2-C3-C5-C6 -170°; C7-N8-P9-C10 -39°; C3 on C5 axial; P9 on N8 equatorial; C14 on C13 axial	1.63
4	C1-C2-C3-O4 -1°; C2-C3-C5-C6 64°; C7-N8-P9-C10 -167°; C3 on C5 equatorial; P9 on N8 equatorial; C14 on C13 equatorial	3.83
5	C1-C2-C3-O4 8°; C2-C3-C5-C6 -171°; C7-N8-P9-C10 66°; C3 on C5 axial; P9 on N8 equatorial; C14 on C13 axial	5.07